Conformers, computed (isolated molecules, atoms numbered as in the SMILES, hydrogens last, ±0.4 kJ/mol)

NC[C@@H]1C(=O)OC[C@@H]1N

conformer,shape,ΔE (kJ/mol)
1,H10-N1-C2-C3 175°; N1-C2-C3-C4 60°; C7-C8-N9-H18 172°,0.00
2,H10-N1-C2-C3 -177°; N1-C2-C3-C4 -73°; C7-C8-N9-H18 -53°,4.23
3,H10-N1-C2-C3 -62°; N1-C2-C3-C4 -67°; C7-C8-N9-H18 65°,6.19
4,H10-N1-C2-C3 -61°; N1-C2-C3-C4 175°; C7-C8-N9-H18 -54°,6.74
5,H10-N1-C2-C3 82°; N1-C2-C3-C4 61°; C7-C8-N9-H18 177°,6.75

NC[C@@H]1C(=O)OC[C@H]1N

conformer,shape,ΔE (kJ/mol)
1,H10-N1-C2-C3 -78°; N1-C2-C3-C4 54°; C7-C8-N9-H18 -73°,0.00
2,H10-N1-C2-C3 -179°; N1-C2-C3-C4 -72°; C7-C8-N9-H18 70°,3.02
3,H10-N1-C2-C3 -60°; N1-C2-C3-C4 -168°; C7-C8-N9-H18 -61°,5.42
4,H10-N1-C2-C3 168°; N1-C2-C3-C4 58°; C7-C8-N9-H18 177°,6.10
5,H10-N1-C2-C3 53°; N1-C2-C3-C4 -67°; C7-C8-N9-H18 50°,6.18

CP(C)C(=C=O)CCCO

conformer,shape,ΔE (kJ/mol)
1,C1-P2-C4-C5 66°; P2-C4-C7-C8 -87°; C4-C7-C8-C9 56°; C7-C8-C9-O10 57°; C8-C9-O10-H23 -86°,0.00
2,C1-P2-C4-C5 61°; P2-C4-C7-C8 70°; C4-C7-C8-C9 62°; C7-C8-C9-O10 59°; C8-C9-O10-H23 -177°,3.24
3,C1-P2-C4-C5 126°; P2-C4-C7-C8 135°; C4-C7-C8-C9 -65°; C7-C8-C9-O10 -63°; C8-C9-O10-H23 177°,5.54
4,C1-P2-C4-C5 58°; P2-C4-C7-C8 -72°; C4-C7-C8-C9 172°; C7-C8-C9-O10 -62°; C8-C9-O10-H23 -61°,7.94

CSCOC(=O)[C@@H](N)S(C)(=O)=O

conformer,shape,ΔE (kJ/mol)
1,C1-S2-C3-O4 -68°; S2-C3-O4-C5 -78°; C3-O4-C5-O6 -10°; O4-C5-C7-N8 152°; C5-C7-N8-H19 162°,0.00
2,C1-S2-C3-O4 78°; S2-C3-O4-C5 -99°; C3-O4-C5-O6 -7°; O4-C5-C7-N8 162°; C5-C7-N8-H19 164°,1.91
3,C1-S2-C3-O4 70°; S2-C3-O4-C5 -160°; C3-O4-C5-O6 -7°; O4-C5-C7-N8 142°; C5-C7-N8-H19 45°,9.93
4,C1-S2-C3-O4 -72°; S2-C3-O4-C5 -171°; C3-O4-C5-O6 -5°; O4-C5-C7-N8 167°; C5-C7-N8-H19 40°,12.49
5,C1-S2-C3-O4 -71°; S2-C3-O4-C5 175°; C3-O4-C5-O6 -2°; O4-C5-C7-N8 136°; C5-C7-N8-H19 46°,16.05

c1ccc2c(c1)S[C@@H]1CC[C@H]21

conformer,shape,ΔE (kJ/mol)
1,differs in other angles,0.00
2,differs in other angles,3.97

C[C@@H](Cl)O[C@@H](Cc1ccc2ncnc(CN)c2c1)[C@@H]1CCNC1

conformer,shape,ΔE (kJ/mol)
1,C1-C2-O4-C5 167°; C2-O4-C5-C6 108°; O4-C5-C6-C7 61°; C5-C6-C7-C8 102°; N13-C14-C15-N16 -106°,0.00
2,C1-C2-O4-C5 169°; C2-O4-C5-C6 110°; O4-C5-C6-C7 -172°; C5-C6-C7-C8 -103°; N13-C14-C15-N16 112°,3.60
3,C1-C2-O4-C5 168°; C2-O4-C5-C6 110°; O4-C5-C6-C7 61°; C5-C6-C7-C8 96°; N13-C14-C15-N16 111°,6.33
4,C1-C2-O4-C5 168°; C2-O4-C5-C6 105°; O4-C5-C6-C7 62°; C5-C6-C7-C8 110°; N13-C14-C15-N16 100°,10.18